# Calculated electron affinities of radicals (gas phase, 298.15 K, ±0.02 eV)

radical: anion | electron affinity (eV)
- [CH2]C(=O)NC1CCCS1: [CH2-]C(=O)NC1CCCS1 | 1.695
- CC(=O)[N]C1CCCS1: CC(=O)[N-]C1CCCS1 | 2.741